Bond dissociation enthalpy by substituent, computed (gas phase, 298.15 K, from a machine-learned potential, ±0.02 eV)

{"substituent": "acetyl", "molecule": "CCC1CCN(C(C)=O)C(=O)C1", "product": "CCC1[CH]CN(C(C)=O)C(=O)C1 + [H]", "bond_dissociation_enthalpy_ev": 4.290}
{"substituent": "phenyl", "molecule": "CCC1CCN(c2ccccc2)C(=O)C1", "product": "CCC1[CH]CN(c2ccccc2)C(=O)C1 + [H]", "bond_dissociation_enthalpy_ev": 4.307}
{"substituent": "carboxy", "molecule": "CCC1CCN(C(=O)O)C(=O)C1", "product": "CCC1[CH]CN(C(=O)O)C(=O)C1 + [H]", "bond_dissociation_enthalpy_ev": 4.312}
{"substituent": "dimethylamino", "molecule": "CCC1CCN(N(C)C)C(=O)C1", "product": "CCC1[CH]CN(N(C)C)C(=O)C1 + [H]", "bond_dissociation_enthalpy_ev": 4.314}
{"substituent": "tert-butyl", "molecule": "CCC1CCN(C(C)(C)C)C(=O)C1", "product": "CCC1[CH]CN(C(C)(C)C)C(=O)C1 + [H]", "bond_dissociation_enthalpy_ev": 4.314}
{"substituent": "benzyl", "molecule": "CCC1CCN(Cc2ccccc2)C(=O)C1", "product": "CCC1[CH]CN(Cc2ccccc2)C(=O)C1 + [H]", "bond_dissociation_enthalpy_ev": 4.317}
{"substituent": "acetamido", "molecule": "CCC1CCN(NC(C)=O)C(=O)C1", "product": "CCC1[CH]CN(NC(C)=O)C(=O)C1 + [H]", "bond_dissociation_enthalpy_ev": 4.320}
{"substituent": "isopropyl", "molecule": "CCC1CCN(C(C)C)C(=O)C1", "product": "CCC1[CH]CN(C(C)C)C(=O)C1 + [H]", "bond_dissociation_enthalpy_ev": 4.324}
{"substituent": "cyclopropyl", "molecule": "CCC1CCN(C2CC2)C(=O)C1", "product": "CCC1[CH]CN(C2CC2)C(=O)C1 + [H]", "bond_dissociation_enthalpy_ev": 4.324}
{"substituent": "ethynyl", "molecule": "C#CN1CCC(CC)CC1=O", "product": "C#CN1C[CH]C(CC)CC1=O + [H]", "bond_dissociation_enthalpy_ev": 4.328}
{"substituent": "H", "molecule": "CCC1CCNC(=O)C1", "product": "CCC1[CH]CNC(=O)C1 + [H]", "bond_dissociation_enthalpy_ev": 4.329}
{"substituent": "aminomethyl", "molecule": "CCC1CCN(CN)C(=O)C1", "product": "CCC1[CH]CN(CN)C(=O)C1 + [H]", "bond_dissociation_enthalpy_ev": 4.330}
{"substituent": "methylthio", "molecule": "CCC1CCN(SC)C(=O)C1", "product": "CCC1[CH]CN(SC)C(=O)C1 + [H]", "bond_dissociation_enthalpy_ev": 4.331}
{"substituent": "amino", "molecule": "CCC1CCN(N)C(=O)C1", "product": "CCC1[CH]CN(N)C(=O)C1 + [H]", "bond_dissociation_enthalpy_ev": 4.332}
{"substituent": "mercapto", "molecule": "CCC1CCN(S)C(=O)C1", "product": "CCC1[CH]CN(S)C(=O)C1 + [H]", "bond_dissociation_enthalpy_ev": 4.334}
{"substituent": "cyano", "molecule": "CCC1CCN(C#N)C(=O)C1", "product": "CCC1[CH]CN(C#N)C(=O)C1 + [H]", "bond_dissociation_enthalpy_ev": 4.339}
{"substituent": "hydroxy", "molecule": "CCC1CCN(O)C(=O)C1", "product": "CCC1[CH]CN(O)C(=O)C1 + [H]", "bond_dissociation_enthalpy_ev": 4.350}
{"substituent": "acetoxy", "molecule": "CCC1CCN(OC(C)=O)C(=O)C1", "product": "CCC1[CH]CN(OC(C)=O)C(=O)C1 + [H]", "bond_dissociation_enthalpy_ev": 4.353}
{"substituent": "fluoro", "molecule": "CCC1CCN(F)C(=O)C1", "product": "CCC1[CH]CN(F)C(=O)C1 + [H]", "bond_dissociation_enthalpy_ev": 4.370}
{"substituent": "nitro", "molecule": "CCC1CCN([N+](=O)[O-])C(=O)C1", "product": "CCC1[CH]CN([N+](=O)[O-])C(=O)C1 + [H]", "bond_dissociation_enthalpy_ev": 4.380}